# Calculated bond strengths (gas phase, 298.15 K, machine-learned potential, ±0.03 eV)

## O=S(=O)(NCC1CC1)c1cccc(C2CC2)c1

bond: radicals formed | bond dissociation enthalpy (eV)
C-H: O=S(=O)(NCC1CC1)c1[c]ccc(C2CC2)c1 + hydrogen atom ([H]) | 4.963
C-H: O=S(=O)(NCC1CC1)c1[c]c(C2CC2)ccc1 + hydrogen atom ([H]) | 4.918
C-C: O=S(=O)(NCC1CC1)c1c[c]ccc1 + [CH]1CC1 | 4.879
C-H: O=S(=O)(NCC1CC1)c1c[c]cc(C2CC2)c1 + hydrogen atom ([H]) | 4.855
C-H: O=S(=O)(NCC1CC1)c1cc[c]c(C2CC2)c1 + hydrogen atom ([H]) | 4.835
C-H: O=S(=O)(NCC1[CH]C1)c1cccc(C2CC2)c1 + hydrogen atom ([H]) | 4.731
C-H: O=S(=O)(NC[C]1CC1)c1cccc(C2CC2)c1 + hydrogen atom ([H]) | 4.671
C-H: O=S(=O)(NCC1CC1)c1cccc(C2[CH]C2)c1 + hydrogen atom ([H]) | 4.659
N-H: O=S(=O)([N]CC1CC1)c1cccc(C2CC2)c1 + hydrogen atom ([H]) | 4.410
C-H: O=S(=O)(NCC1CC1)c1cccc([C]2CC2)c1 + hydrogen atom ([H]) | 4.202
C-C: [CH2]NS(=O)(=O)c1cccc(C2CC2)c1 + [CH]1CC1 | 4.084
C-H: O=S(=O)(N[CH]C1CC1)c1cccc(C2CC2)c1 + hydrogen atom ([H]) | 4.039
C-N: [NH]S(=O)(=O)c1cccc(C2CC2)c1 + [CH2]C1CC1 | 3.764
C-S: O=[S](=O)NCC1CC1 + [c]1cccc(C2CC2)c1 | 3.665
N-S: O=[S](=O)c1cccc(C2CC2)c1 + [NH]CC1CC1 | 3.205

## O=S(=O)(NCC1CC1)c1cccc(CO)c1

C-H: O=S(=O)(NCC1CC1)c1[c]ccc(CO)c1 + hydrogen atom ([H]) | 4.977
C-H: O=S(=O)(NCC1CC1)c1[c]c(CO)ccc1 + hydrogen atom ([H]) | 4.960
C-H: O=S(=O)(NCC1CC1)c1c[c]cc(CO)c1 + hydrogen atom ([H]) | 4.905
C-H: O=S(=O)(NCC1CC1)c1cc[c]c(CO)c1 + hydrogen atom ([H]) | 4.893
C-H: O=S(=O)(NCC1[CH]C1)c1cccc(CO)c1 + hydrogen atom ([H]) | 4.727
C-H: O=S(=O)(NC[C]1CC1)c1cccc(CO)c1 + hydrogen atom ([H]) | 4.670
O-H: [O]Cc1cccc(S(=O)(=O)NCC2CC2)c1 + hydrogen atom ([H]) | 4.542
N-H: O=S(=O)([N]CC1CC1)c1cccc(CO)c1 + hydrogen atom ([H]) | 4.497
C-C: O=S(=O)(NCC1CC1)c1c[c]ccc1 + [CH2]O | 4.300
C-C: [CH2]NS(=O)(=O)c1cccc(CO)c1 + [CH]1CC1 | 4.122
C-H: O=S(=O)(N[CH]C1CC1)c1cccc(CO)c1 + hydrogen atom ([H]) | 4.080
C-N: [NH]S(=O)(=O)c1cccc(CO)c1 + [CH2]C1CC1 | 3.789
C-S: O=[S](=O)NCC1CC1 + OCc1c[c]ccc1 | 3.672
C-H: O=S(=O)(NCC1CC1)c1cccc([CH]O)c1 + hydrogen atom ([H]) | 3.585
C-O: [CH2]c1cccc(S(=O)(=O)NCC2CC2)c1 + hydroxyl radical ([OH]) | 3.510
N-S: O=[S](=O)c1cccc(CO)c1 + [NH]CC1CC1 | 3.236

## O=S(=O)(NCC1CC1)c1cccc(Cl)c1

C-H: O=S(=O)(NCC1CC1)c1[c]c(Cl)ccc1 + hydrogen atom ([H]) | 5.025
C-H: O=S(=O)(NCC1CC1)c1[c]ccc(Cl)c1 + hydrogen atom ([H]) | 4.986
C-H: O=S(=O)(NCC1CC1)c1cc[c]c(Cl)c1 + hydrogen atom ([H]) | 4.979
C-H: O=S(=O)(NCC1CC1)c1c[c]cc(Cl)c1 + hydrogen atom ([H]) | 4.911
C-H: O=S(=O)(NCC1[CH]C1)c1cccc(Cl)c1 + hydrogen atom ([H]) | 4.734
C-H: O=S(=O)(NC[C]1CC1)c1cccc(Cl)c1 + hydrogen atom ([H]) | 4.675
N-H: O=S(=O)([N]CC1CC1)c1cccc(Cl)c1 + hydrogen atom ([H]) | 4.411
C-Cl: O=S(=O)(NCC1CC1)c1c[c]ccc1 + chlorine atom ([Cl]) | 4.183
C-C: [CH2]NS(=O)(=O)c1cccc(Cl)c1 + [CH]1CC1 | 4.130
C-H: O=S(=O)(N[CH]C1CC1)c1cccc(Cl)c1 + hydrogen atom ([H]) | 4.062
C-N: [NH]S(=O)(=O)c1cccc(Cl)c1 + [CH2]C1CC1 | 3.824
C-S: O=[S](=O)NCC1CC1 + Clc1c[c]ccc1 | 3.660
N-S: O=[S](=O)c1cccc(Cl)c1 + [NH]CC1CC1 | 3.274

## O=S(=O)(NCC1CC1)c1cccc(F)c1

C-F: O=S(=O)(NCC1CC1)c1c[c]ccc1 + fluorine atom ([F]) | 5.468
C-H: O=S(=O)(NCC1CC1)c1[c]c(F)ccc1 + hydrogen atom ([H]) | 5.063
C-H: O=S(=O)(NCC1CC1)c1cc[c]c(F)c1 + hydrogen atom ([H]) | 5.014
C-H: O=S(=O)(NCC1CC1)c1[c]ccc(F)c1 + hydrogen atom ([H]) | 4.997
C-H: O=S(=O)(NCC1CC1)c1c[c]cc(F)c1 + hydrogen atom ([H]) | 4.917
C-H: O=S(=O)(NCC1[CH]C1)c1cccc(F)c1 + hydrogen atom ([H]) | 4.750
C-H: O=S(=O)(NC[C]1CC1)c1cccc(F)c1 + hydrogen atom ([H]) | 4.672
N-H: O=S(=O)([N]CC1CC1)c1cccc(F)c1 + hydrogen atom ([H]) | 4.493
C-C: [CH2]NS(=O)(=O)c1cccc(F)c1 + [CH]1CC1 | 4.129
C-H: O=S(=O)(N[CH]C1CC1)c1cccc(F)c1 + hydrogen atom ([H]) | 4.064
C-N: [NH]S(=O)(=O)c1cccc(F)c1 + [CH2]C1CC1 | 3.822
C-S: O=[S](=O)NCC1CC1 + Fc1c[c]ccc1 | 3.662
N-S: O=[S](=O)c1cccc(F)c1 + [NH]CC1CC1 | 3.272